# Conformers (calculated, isolated molecules, atoms numbered as in the SMILES, hydrogens last, ±0.1 kcal/mol)

## NC(=O)[C@H]1CC[C@@H](c2ccco2)C1

| conformer | shape | relative energy (kcal/mol) |
| --- | --- | --- |
| 1 | H14-N1-C2-O3 -4°; N1-C2-C4-C5 -95°; C6-C7-C8-C9 -116° | 0.00 |
| 2 | H14-N1-C2-O3 3°; N1-C2-C4-C5 101°; C6-C7-C8-C9 110° | 0.35 |
| 3 | H14-N1-C2-O3 177°; N1-C2-C4-C5 -62°; C6-C7-C8-C9 -110° | 0.44 |
| 4 | H14-N1-C2-O3 -174°; N1-C2-C4-C5 157°; C6-C7-C8-C9 -118° | 0.49 |
| 5 | H14-N1-C2-O3 177°; N1-C2-C4-C5 146°; C6-C7-C8-C9 116° | 0.52 |

## C#CCSSCC1CCC1

| conformer | shape | relative energy (kcal/mol) |
| --- | --- | --- |
| 1 | C2-C3-S4-S5 -71°; C3-S4-S5-C6 90°; S4-S5-C6-C7 64°; S5-C6-C7-C8 170° | 0.00 |
| 2 | C2-C3-S4-S5 -56°; C3-S4-S5-C6 -91°; S4-S5-C6-C7 65°; S5-C6-C7-C8 166° | 0.58 |
| 3 | C2-C3-S4-S5 73°; C3-S4-S5-C6 -90°; S4-S5-C6-C7 -73°; S5-C6-C7-C8 -179° | 0.59 |
| 4 | C2-C3-S4-S5 180°; C3-S4-S5-C6 -87°; S4-S5-C6-C7 -67°; S5-C6-C7-C8 -171° | 0.67 |
| 5 | C2-C3-S4-S5 -73°; C3-S4-S5-C6 90°; S4-S5-C6-C7 66°; S5-C6-C7-C8 169° | 0.71 |

## CCc1coc(C=O)n1

| conformer | shape | relative energy (kcal/mol) |
| --- | --- | --- |
| 1 | C1-C2-C3-C4 -117°; O5-C6-C7-O8 0° | 0.00 |
| 2 | C1-C2-C3-C4 0°; O5-C6-C7-O8 0° | 0.08 |
| 3 | C1-C2-C3-C4 -117°; O5-C6-C7-O8 180° | 2.03 |

## N#CC[C@H]1CC[C@H]1c1cccs1

| conformer | shape | relative energy (kcal/mol) |
| --- | --- | --- |
| 1 | C2-C3-C4-C5 -175°; C6-C7-C8-C9 -165° | 0.00 |
| 2 | C2-C3-C4-C5 70°; C6-C7-C8-C9 5° | 0.10 |
| 3 | C2-C3-C4-C5 66°; C6-C7-C8-C9 17° | 0.45 |
| 4 | C2-C3-C4-C5 -174°; C6-C7-C8-C9 23° | 1.19 |
| 5 | C2-C3-C4-C5 -40°; C6-C7-C8-C9 8° | 1.70 |

## N#CC[C@H]1CC[C@@H]1c1cccs1

| conformer | shape | relative energy (kcal/mol) |
| --- | --- | --- |
| 1 | C2-C3-C4-C5 -53°; C6-C7-C8-C9 131° | 0.00 |
| 2 | C2-C3-C4-C5 -51°; C6-C7-C8-C9 -8° | 0.53 |
| 3 | C2-C3-C4-C5 -51°; C6-C7-C8-C9 -43° | 0.72 |
| 4 | C2-C3-C4-C5 67°; C6-C7-C8-C9 124° | 0.86 |
| 5 | C2-C3-C4-C5 -170°; C6-C7-C8-C9 149° | 1.36 |

## CCc1cc2c([Si](C)(C)CC(F)F)c(F)ccc2cc1S

| conformer | shape | relative energy (kcal/mol) |
| --- | --- | --- |
| 1 | C1-C2-C3-C4 -94°; C5-C6-Si7-C8 -43°; C6-Si7-C10-C11 -56°; Si7-C10-C11-F12 177°; C19-C20-S21-H40 0° | 0.00 |
| 2 | C1-C2-C3-C4 -93°; C5-C6-Si7-C8 -175°; C6-Si7-C10-C11 142°; Si7-C10-C11-F12 -66°; C19-C20-S21-H40 141° | 0.29 |
| 3 | C1-C2-C3-C4 -7°; C5-C6-Si7-C8 156°; C6-Si7-C10-C11 55°; Si7-C10-C11-F12 65°; C19-C20-S21-H40 -141° | 0.49 |
| 4 | C1-C2-C3-C4 -97°; C5-C6-Si7-C8 -163°; C6-Si7-C10-C11 -56°; Si7-C10-C11-F12 -66°; C19-C20-S21-H40 -138° | 0.87 |
| 5 | C1-C2-C3-C4 96°; C5-C6-Si7-C8 60°; C6-Si7-C10-C11 -73°; Si7-C10-C11-F12 -179°; C19-C20-S21-H40 132° | 1.48 |